# Calculated acidities (gas phase, 298.15 K, ±0.5 kcal/mol)

## O=[N+]([O-])CC=C=CCc1ccccc1

ion formed: atom | deprotonation enthalpy (kcal/mol)
O=[N+]([O-])[CH-]C=C=CCc1ccccc1: C | 342.3

## OCC=C=CCB(O)O

[O-]B(O)CC=C=CCO: O | 350.9

## OCCC=C=CCC1CCC1

[O-]CCC=C=CCC1CCC1: O | 372.7

## OCCCC=C=CCF

[O-]CCCC=C=CCF: O | 370.4

## SC=C=CCC1CC1

[S-]C=C=CCC1CC1: S | 343.2

## SCC=C=CC1CO1

[S-]CC=C=CC1CO1: S | 346.2